## Isomers (computed, gas phase, 298.15 K)

### C9H8F4O2 (±0.7 kcal/mol)

{"isomer": "O[C@@H](Cc1ccc(F)cc1)OC(F)(F)F", "delta_h_relative_to_the_lowest_isomer_listed_kcal_per_mol": 2.5}
{"isomer": "OC(O)(Cc1ccc(F)cc1)C(F)(F)F", "delta_h_relative_to_the_lowest_isomer_listed_kcal_per_mol": 0.0}

### C6H9NO3S (±0.2 kcal/mol)

{"isomer": "CC(=O)C/C=N/OC(=O)CS", "delta_h_relative_to_the_lowest_isomer_listed_kcal_per_mol": 0.9}
{"isomer": "CC(=O)C/C=N\\OC(=O)CS", "delta_h_relative_to_the_lowest_isomer_listed_kcal_per_mol": 0.0}